## Enthalpies of homolysis, calculated (gas phase, 298.15 K, machine-learned potential, ±0.5 kcal/mol)

### CC(C#N)=COC(F)(F)F

bond	radicals formed	enthalpy of homolysis (kcal/mol)
C-C	C[C]=COC(F)(F)F + [C]#N	131.5
C-F	CC(C#N)=CO[C](F)F + [F]	127.7
C-H	CC(=[C]OC(F)(F)F)C#N + [H]	115.3
C-O	[CH]=C(C)C#N + [O]C(F)(F)F	110.7
C-C	[CH3] + N#C[C]=COC(F)(F)F	102.0
C-H	[CH2]C(C#N)=COC(F)(F)F + [H]	89.1
C-O	CC(C#N)=C[O] + F[C](F)F	74.6

### C=CCC#CCOC

bond	radicals formed	enthalpy of homolysis (kcal/mol)
C-C	[C]#CCC=C + [CH2]OC	119.3
C-H	[CH]=CCC#CCOC + [H]	112.0
C-C	[CH2]C=C + [C]#CCOC	109.8
C-H	C=[C]CC#CCOC + [H]	109.1
C-H	[CH2]OCC#CCC=C + [H]	96.7
C-C	[CH]=C + [CH2]C#CCOC	89.3
C-H	C=CCC#C[CH]OC + [H]	85.6
C-O	C=CCC#CC[O] + [CH3]	84.6
C-H	C=C[CH]C#CCOC + [H]	78.6
C-O	[CH2]C#CCC=C + C[O]	72.3